# Reaction thermochemistry (computed, gas phase, 298.15 K, ±0.7 kcal/mol)

| reaction | type | heat of reaction (kcal/mol) |
| --- | --- | --- |
| CCC(=O)OCC(C)(C)C + methane (C) ⇌ isobutane (CC(C)C) + CCOC(=O)CC | exchange of groups with methane | 5.2 |
| O=S(=O)(Nc1nc[nH]n1)c1ccoc1 + chlorine (ClCl) ⇌ O=S(=O)(Nc1nc[nH]n1)c1cocc1Cl + hydrogen chloride (Cl) | chlorination of the aromatic ring | -24.2 |